Computed proton affinities (isolated molecules, 298.15 K, ±2 kJ/mol)

**CCC1CC(S(C)(=O)=O)OC1=O**

ion formed: atom, proton affinity (kJ/mol)
CCC1CC(S(C)(=O)=O)OC1=[OH+]: O, 822
CCC1CC(S(C)(=O)=[OH+])OC1=O: O, 787

**CCC1CC(S)OC1=O**

CCC1CC(S)OC1=[OH+]: O, 846
CCC1CC(S)[OH+]C1=O: O, 768
CCC1CC([SH2+])OC1=O: S, 765

**CCC1CC(SC)OC1=O**

CCC1CC(SC)OC1=[OH+]: O, 857
CCC1CC([SH+]C)OC1=O: S, 814
CCC1CC(SC)[OH+]C1=O: O, 772

**CCC1CC([N+](=O)[O-])C(=O)O1**

CCC1CC([N+](=O)[O-])C(=[OH+])O1: O, 817
CCC1CC([N+](=O)[O-])C(=O)[OH+]1: O, 728

**CCC1CC([N+](=O)[O-])OC1=O**

CCC1CC([N+](=O)[O-])OC1=[OH+]: O, 796

**CCC1CCC(=O)O1**

CCC1CCC(=[OH+])O1: O, 854
CCC1CCC(=O)[OH+]1: O, 777